# Calculated conformers (isolated molecules, atoms numbered as in the SMILES, hydrogens last, machine-learned potential, ±0.4 kJ/mol)

## O=[N+]([O-])[C@]1(OCc2ccc[nH]2)CO[C@@H](O)C[C@H]2O[C@H](Cl)O[C@@H]21

| conformer | shape | energy above the lowest (kJ/mol) |
| --- | --- | --- |
| 1 | O1-N2-C4-O5 24°; N2-C4-O5-C6 67°; C4-O5-C6-C7 -150°; O5-C6-C7-C8 -119°; O13-C14-O15-H32 -63°; hydrogen bond N11-H···O1 2.29 Å | 0.0 |
| 2 | O1-N2-C4-O5 -139°; N2-C4-O5-C6 76°; C4-O5-C6-C7 -69°; O5-C6-C7-C8 -90°; O13-C14-O15-H32 -63°; hydrogen bond N11-H···O21 2.14 Å | 1.9 |
| 3 | O1-N2-C4-O5 173°; N2-C4-O5-C6 77°; C4-O5-C6-C7 -150°; O5-C6-C7-C8 -115°; O13-C14-O15-H32 62°; hydrogen bond N11-H···O3 2.29 Å | 2.4 |
| 4 | O1-N2-C4-O5 168°; N2-C4-O5-C6 80°; C4-O5-C6-C7 89°; O5-C6-C7-C8 -137°; O13-C14-O15-H32 68° | 3.8 |
| 5 | O1-N2-C4-O5 -171°; N2-C4-O5-C6 73°; C4-O5-C6-C7 97°; O5-C6-C7-C8 -124°; O13-C14-O15-H32 -64° | 9.0 |

## C=C(C)C/N=C/CCl

| conformer | shape | energy above the lowest (kJ/mol) |
| --- | --- | --- |
| 1 | C1-C2-C4-N5 -122°; C2-C4-N5-C6 122°; N5-C6-C7-Cl8 -125° | 0.0 |
| 2 | C1-C2-C4-N5 123°; C2-C4-N5-C6 -122°; N5-C6-C7-Cl8 -125° | 0.3 |
| 3 | C1-C2-C4-N5 0°; C2-C4-N5-C6 -120°; N5-C6-C7-Cl8 126° | 1.1 |
| 4 | C1-C2-C4-N5 10°; C2-C4-N5-C6 -112°; N5-C6-C7-Cl8 -121° | 1.4 |

18
C=C(C)C/N=C/CCl conformer 1, 0.0 kJ/mol
C 0.71 0.30 2.43
C -0.04 -0.34 1.53
C -1.50 -0.63 1.74
C 0.56 -0.85 0.25
N -0.13 -0.28 -0.90
C 0.58 0.39 -1.71
C -0.05 1.03 -2.90
Cl 0.78 0.49 -4.39
H 0.29 0.65 3.36
H 1.76 0.49 2.25
H -1.69 -1.70 1.70
H -1.85 -0.24 2.69
H -2.09 -0.18 0.94
H 1.64 -0.63 0.23
H 0.43 -1.93 0.20
H 1.66 0.53 -1.59
H 0.05 2.12 -2.86
H -1.10 0.76 -2.97

18
C=C(C)C/N=C/CCl conformer 2, 0.3 kJ/mol
C -1.14 0.79 -2.12
C -1.22 0.52 -0.81
C -1.84 1.46 0.18
C -0.70 -0.78 -0.27
N 0.29 -0.54 0.77
C 1.44 -1.03 0.58
C 2.52 -0.85 1.61
Cl 3.96 -0.12 0.85
H -0.68 0.10 -2.81
H -1.54 1.71 -2.52
H -1.10 1.75 0.93
H -2.66 0.97 0.71
H -2.22 2.35 -0.31
H -1.52 -1.33 0.20
H -0.30 -1.40 -1.09
H 1.71 -1.61 -0.31
H 2.17 -0.19 2.40
H 2.84 -1.80 2.02

18
C=C(C)C/N=C/CCl conformer 3, 1.1 kJ/mol
C -0.61 -1.49 -1.25
C 0.06 -0.36 -1.46
C 0.26 0.23 -2.82
C 0.69 0.43 -0.34
N 0.49 -0.16 0.96
C -0.13 0.54 1.82
C -0.40 -0.01 3.18
Cl 0.22 1.13 4.41
H -1.05 -2.02 -2.09
H -0.73 -1.90 -0.26
H -0.20 -0.39 -3.59
H 1.33 0.33 -3.05
H -0.17 1.23 -2.88
H 0.32 1.47 -0.39
H 1.77 0.48 -0.52
H -0.50 1.55 1.61
H 0.11 -0.96 3.31
H -1.46 -0.11 3.36

18
C=C(C)C/N=C/CCl conformer 4, 1.4 kJ/mol
C -0.41 -1.35 -1.26
C 0.25 -1.42 -0.11
C 1.06 -2.62 0.29
C 0.27 -0.30 0.89
N -0.67 0.75 0.58
C -0.19 1.87 0.25
C -1.10 3.00 -0.09
Cl -0.78 3.54 -1.77
H -0.39 -2.18 -1.96
H -0.99 -0.48 -1.53
H 1.06 -3.37 -0.50
H 0.66 -3.08 1.20
H 2.10 -2.35 0.50
H 1.30 0.08 0.97
H 0.01 -0.71 1.87
H 0.88 2.06 0.18
H -0.93 3.87 0.54
H -2.14 2.69 -0.03

## C=C(C)C/N=C\CCl

| conformer | shape | energy above the lowest (kJ/mol) |
| --- | --- | --- |
| 1 | C1-C2-C4-N5 6°; C2-C4-N5-C6 -88°; N5-C6-C7-Cl8 -106° | 0.0 |
| 2 | C1-C2-C4-N5 -124°; C2-C4-N5-C6 93°; N5-C6-C7-Cl8 -177° | 0.3 |
| 3 | C1-C2-C4-N5 127°; C2-C4-N5-C6 -92°; N5-C6-C7-Cl8 -111° | 1.4 |
| 4 | C1-C2-C4-N5 -113°; C2-C4-N5-C6 -103°; N5-C6-C7-Cl8 127° | 3.6 |

18
C=C(C)C/N=C\CCl conformer 1, 0.0 kJ/mol
C -1.53 0.97 -0.16
C -0.25 1.04 -0.53
C 0.50 2.34 -0.61
C 0.57 -0.17 -0.90
N -0.18 -1.41 -0.96
C -0.32 -2.10 0.10
C 0.18 -1.76 1.47
Cl 1.59 -2.80 1.86
H -2.07 1.86 0.09
H -2.06 0.03 -0.13
H 1.37 2.32 0.04
H 0.86 2.51 -1.63
H -0.13 3.17 -0.32
H 1.43 -0.24 -0.22
H 0.99 -0.00 -1.90
H -0.86 -3.04 0.01
H -0.58 -1.99 2.21
H 0.48 -0.73 1.58

18
C=C(C)C/N=C\CCl conformer 2, 0.3 kJ/mol
C -1.01 -0.96 -1.43
C 0.05 -0.18 -1.22
C 0.34 1.02 -2.06
C 1.02 -0.48 -0.11
N 1.15 0.68 0.78
C 0.41 0.73 1.80
C -0.61 -0.30 2.22
Cl -1.48 0.23 3.68
H -1.71 -0.76 -2.23
H -1.20 -1.83 -0.81
H 1.33 0.93 -2.53
H 0.37 1.92 -1.45
H -0.40 1.15 -2.84
H 0.72 -1.39 0.41
H 2.01 -0.65 -0.54
H 0.50 1.60 2.45
H -1.35 -0.46 1.43
H -0.14 -1.25 2.46

18
C=C(C)C/N=C\CCl conformer 3, 1.4 kJ/mol
C 1.60 -1.12 0.60
C 1.05 -0.51 -0.45
C 1.82 0.36 -1.39
C -0.41 -0.70 -0.77
N -1.09 0.59 -0.90
C -1.65 1.10 0.12
C -1.68 0.58 1.53
Cl -3.35 0.08 1.93
H 2.65 -1.00 0.83
H 1.02 -1.75 1.26
H 1.77 -0.03 -2.40
H 1.40 1.37 -1.41
H 2.87 0.43 -1.09
H -0.87 -1.36 -0.02
H -0.51 -1.20 -1.74
H -2.16 2.05 -0.03
H -1.43 1.38 2.23
H -1.03 -0.27 1.69

18
C=C(C)C/N=C\CCl conformer 4, 3.6 kJ/mol
C 1.40 -1.78 -1.51
C 0.63 -0.86 -0.92
C -0.82 -0.68 -1.27
C 1.19 0.07 0.12
N 0.58 -0.22 1.42
C -0.33 0.52 1.90
C -0.95 1.76 1.33
Cl -2.73 1.56 1.31
H 1.00 -2.44 -2.26
H 2.44 -1.89 -1.23
H -1.45 -0.80 -0.38
H -1.01 0.32 -1.66
H -1.14 -1.41 -2.01
H 1.05 1.11 -0.20
H 2.26 -0.11 0.23
H -0.74 0.22 2.86
H -0.65 1.98 0.31
H -0.74 2.62 1.96

## Cc1ccc(NS(=O)(=O)c2nnsc2S(C)(=O)=O)cc1C(F)(F)F

| conformer | shape | energy above the lowest (kJ/mol) |
| --- | --- | --- |
| 1 | C4-C5-N6-S7 63°; C5-N6-S7-O8 -58°; N6-S7-C10-N11 -109°; S13-C14-S15-C16 -109°; C19-C20-C21-F22 -5°; hydrogen bond N6-H···O18 2.09 Å | 0.0 |
| 2 | C4-C5-N6-S7 -119°; C5-N6-S7-O8 168°; N6-S7-C10-N11 -108°; S13-C14-S15-C16 -109°; C19-C20-C21-F22 -125°; hydrogen bond N6-H···O18 2.10 Å | 1.6 |

## CC/C=C(/C#N)C1CC1

| conformer | shape | energy above the lowest (kJ/mol) |
| --- | --- | --- |
| 1 | C1-C2-C3-C4 -118°; C3-C4-C7-C8 132° | 0.0 |
| 2 | C1-C2-C3-C4 -119°; C3-C4-C7-C8 -64° | 0.9 |
| 3 | C1-C2-C3-C4 -118°; C3-C4-C7-C8 -154° | 0.9 |
| 4 | C1-C2-C3-C4 -110°; C3-C4-C7-C8 -140° | 1.0 |
| 5 | C1-C2-C3-C4 -110°; C3-C4-C7-C8 32° | 11.2 |

## CC/C=C(\C#N)C1CC1

| conformer | shape | energy above the lowest (kJ/mol) |
| --- | --- | --- |
| 1 | C1-C2-C3-C4 -118°; C3-C4-C7-C8 -99° | 0.0 |
| 2 | C1-C2-C3-C4 -117°; C3-C4-C7-C8 29° | 0.1 |
| 3 | C1-C2-C3-C4 -5°; C3-C4-C7-C8 -102° | 11.6 |